Heats of reaction (calculated, gas phase, 298.15 K, machine-learned potential, ±0.02 eV)

reaction	ΔH (eV)	ΔG (eV)
CC(=O)OC1CC1C=O + methanol (CO) → COC(O)C1CC1OC(C)=O	-0.577	0.012
CC(=O)OC1CC1C=O + hydrogen peroxide (OO) → CC(=O)OC1CC1C(=O)O + water (O)	-3.823	-3.759
Nc1c[nH]c(O)c1 + nitric acid (O[N+](=O)[O-]) → Nc1cc(O)[nH]c1[N+](=O)[O-] + water (O)	-1.720	-1.618
Nc1c[nH]c(O)c1 + nitric acid (O[N+](=O)[O-]) → Nc1c[nH]c(O)c1[N+](=O)[O-] + water (O)	-1.775	-1.649
C1CC2CSCSC2C1 + hydrogen peroxide (OO) → O=S1CSC2CCCC2C1 + water (O)	-2.249	-2.191
C1CC2CSCSC2C1 + chlorine (ClCl) → ClC12CCCC1SCSC2 + hydrogen chloride (Cl)	-1.409	-1.355
CC#CCON=O + methane (C) → propyne (C#CC) + CCON=O	0.092	0.081
CC#CCON=O + hydrogen ([H][H]) → CC=CCON=O	-1.782	-1.364
CC(C)C(N)C[N+](=O)[O-] + chlorine (ClCl) → CC(C)C(N)(Cl)C[N+](=O)[O-] + hydrogen chloride (Cl)	-1.485	-1.430
CC(C)C(N)C[N+](=O)[O-] + 3 hydrogen ([H][H]) → CC(C)C(N)CN + 2 water (O)	-4.442	-4.293
C#CCC(C)(C)CN + chlorine (ClCl) → C#CC(Cl)C(C)(C)CN + hydrogen chloride (Cl)	-1.169	-1.140
C#CCC(C)(C)CN + hydrogen ([H][H]) → C=CCC(C)(C)CN	-1.678	-1.287
C=CCC(F)=NO + methane (C) → ethylene (C=C) + CCC(F)=NO	0.171	0.141
C=CCC(F)=NO + hydrogen chloride (Cl) → CC(Cl)CC(F)=NO	-0.766	-0.293
O=C1CC(O)CN1 + chlorine (ClCl) → O=C1CC(O)C(Cl)N1 + hydrogen chloride (Cl)	-1.449	-1.413
O=C1CC(O)CN1 → O=C1CC=CN1 + water (O)	0.334	-0.161
OCc1cnoc1 + methane (C) → methanol (CO) + Cc1cnoc1	0.178	0.093
OCc1cnoc1 + chlorine (ClCl) → OC(Cl)c1cnoc1 + hydrogen chloride (Cl)	-1.394	-1.361
CCC1CCCC1Cl + chlorine (ClCl) → ClCCC1CCCC1Cl + hydrogen chloride (Cl)	-1.280	-1.253
CCC1CCCC1Cl + water (O) → CCC1CCCC1O + hydrogen chloride (Cl)	0.279	0.285
NC(CS)CS + methane (C) → CCS + NCCS	0.276	0.165
NC(CS)CS + chlorine (ClCl) → NC(CS)C(S)Cl + hydrogen chloride (Cl)	-1.266	-1.236
CSCC(=O)C(=O)CN + chlorine (ClCl) → CSCC(=O)C(=O)C(N)Cl + hydrogen chloride (Cl)	-1.331	-1.276
CSCC(=O)C(=O)CN + methane (C) → CSCC(C)=O + NCC=O	0.193	0.085